Enthalpies of isomers (computed, gas phase, 298.15 K)

C14H24N4O3S (±1.3 kJ/mol)

| isomer | ΔH relative to the lowest isomer listed (kJ/mol) |
| --- | --- |
| C[C@@H](Oc1cscn1)[C@@H]1C[C@@H]([C@H](N)O)[C@@H](C(N)=O)[C@H]1N(C)C | 0 |
| C[C@@H](Oc1cscn1)[C@@H]1C[C@H]([C@H](N)O)[C@@H](C(N)=O)[C@H]1N(C)C | 9 |
| C[C@@H](Oc1cscn1)[C@H]1C[C@@H]([C@@H](N)O)[C@@H](C(N)=O)[C@H]1N(C)C | 32 |
| C[C@@H](Oc1cscn1)[C@@H]1C[C@H]([C@H](N)O)[C@H](C(N)=O)[C@H]1N(C)C | 17 |

C6H16O3Si (±0.8 kJ/mol)

| isomer | ΔH relative to the lowest isomer listed (kJ/mol) |
| --- | --- |
| C[Si](C)(C)[C@@H](O)[C@@H](O)CO | 3 |
| C[Si](C)(C)[C@@H](O)[C@H](O)CO | 0 |

C11H17N5 (±3 kJ/mol)

| isomer | ΔH relative to the lowest isomer listed (kJ/mol) |
| --- | --- |
| CN(c1ccnnc1)[C@@H]1NC[C@@H]2CC[C@@H]2N1 | 191 |
| CNc1nnc2c(n1)[C@@H]1NCCC[C@H]1CC2 | 0 |
| N[C@@H]1NCNCC[C@@H]1/N=C/c1ccccn1 | 44 |
| CCC(C)(C)c1cnnnc1N(C)CC#N | 193 |

C7H10O5 (±0.9 kJ/mol)

| isomer | ΔH relative to the lowest isomer listed (kJ/mol) |
| --- | --- |
| COC(=O)[C@@]12C[C@H](O)CO[C@@H]1O2 | 0 |
| COC(=O)[C@@]12C[C@@H](O)CO[C@@H]1O2 | 2 |

C7H10N2O2 (±0.9 kJ/mol)

| isomer | ΔH relative to the lowest isomer listed (kJ/mol) |
| --- | --- |
| CC(=O)NC[C@@H](C#N)[C@@H]1CO1 | 4 |
| CC(=O)NC[C@@H](C#N)[C@H]1CO1 | 0 |

C8H10FNO (±0.9 kJ/mol)

| isomer | ΔH relative to the lowest isomer listed (kJ/mol) |
| --- | --- |
| CN(/C=C/F)Cc1ccco1 | 0 |
| CN(/C=C\F)Cc1ccco1 | 0 |

C9H9NO (±0.9 kJ/mol)

| isomer | ΔH relative to the lowest isomer listed (kJ/mol) |
| --- | --- |
| C=C/C=N\Oc1ccccc1 | 4 |
| C=C/C=N/Oc1ccccc1 | 0 |

C13H28N2SSi (±1.1 kJ/mol)

| isomer | ΔH relative to the lowest isomer listed (kJ/mol) |
| --- | --- |
| CN(C)[C@@]12SCCCC[C@H]1NC[C@H]2[Si](C)(C)C | 30 |
| CN(C)[C@@]12SCCCC[C@@H]1NC[C@@H]2[Si](C)(C)C | 0 |
| CN(C)[C@@]12SCCCC[C@@H]1NC[C@H]2[Si](C)(C)C | 18 |
| CN(C)[C@@]12SCCCC[C@H]1NC[C@@H]2[Si](C)(C)C | 10 |